# Interaction energies of Nc1ccc[nH]1 and ClC(Cl)Cl (chloroform), C···Cl (computed, isolated molecules, molecules kept rigid in the shapes that they have in contact, zero with the same shapes far apart, from a machine-learned potential, ±0.1 kcal/mol)

distance (Å): energy (kcal/mol)
3.15: -3.3
3.35: -6.7
3.55: -7.5
3.75: -7.1
3.95: -6.2
4.25: -4.8
4.55: -3.5
5.05: -2.1
5.55: -1.2
6.55: -0.5
7.55: -0.2
9.55: -0.1